Tautomers, computed (isolated molecules, 298.15 K, from a machine-learned potential, ±0.016 eV)

tautomer A   tautomer B   ΔH (A to B) (eV)  ΔG (A to B) (eV)  B at equilibrium (%)
CCOC(=O)COO  CCOC(O)=COO  1.195             1.151             <1